# Isomers, calculated (isolated molecules, 298.15 K)

## C4H5NO (±0.3 kcal/mol)

isomer,ΔH relative to the lowest isomer listed (kcal/mol)
Oc1ccc[nH]1,0.0
N#CCCC=O,2.4
C=C(O)CC#N,8.1
N=C/C=C/C=O,18.2
CO/C=C/C#N,18.4
[C-]#[N+]CC(C)=O,20.9
Cc1ccno1,21.3
NC(=O)C1C=C1,35.3
C=C(C)C#[N+][O-],59.6
C#CN1C[C@H]1O,68.5
[O-][N+]#CC1CC1,70.3
C#CCCN=O,84.2

## C6H11BrO2 (±0.19 kcal/mol)

isomer,ΔH relative to the lowest isomer listed (kcal/mol)
C=C(C)[C@H](O)[C@H](O)CBr,0.0
C=C(C)[C@H](O)[C@@H](O)CBr,0.3

## C6H9F2NO3 (±0.5 kcal/mol)

isomer,ΔH relative to the lowest isomer listed (kcal/mol)
CC(=O)O[C@H](CC(F)F)C(N)=O,0.0
CC(=O)O[C@H](CC(N)=O)C(F)F,1.0
CC(=O)C[C@H](NC(F)F)C(=O)O,8.3
COC(=O)CNC(=O)CC(F)F,9.0
NC(=O)[C@H](O)CC(=O)CC(F)F,9.5
N=C(CCC(=O)O)OCC(F)F,15.8
CC(=O)NCC(=O)[C@H](O)C(F)F,17.9
CO/C(CC(=O)O)=N/CC(F)F,24.1
COC(=O)CC(=N)OCC(F)F,27.4

## C9H16O4 (±0.6 kcal/mol)

isomer,ΔH relative to the lowest isomer listed (kcal/mol)
CC(C)[C@H](O)CC(=O)CCC(=O)O,0.0
CC(C)(C)[C@H](O)C(=O)CCC(=O)O,0.3
CC(=O)O[C@H](O)CC(=O)CC(C)C,3.1
COC(=O)COC(=O)CC(C)(C)C,4.8
COC(=O)CCCCCOC(C)=O,5.4
CC(=O)CCC(=O)O[C@H](C)CCO,7.7
CC(=O)CC[C@H](CCO)OC(C)=O,10.7
CC(=O)O[C@H](O)[C@@H](O)CC1CCC1,25.5
CO[C@](O)(COC(C)=O)C1CCC1,35.3
COC(CCC(=O)O)(OC)C1CC1,40.2
C[C@H](CCCO)OC(=O)C[C@H]1CO1,42.3
C=CCC(CC(=O)OC)(OC)OC,46.1

## C14H18N2O4 (±0.3 kcal/mol)

isomer,ΔH relative to the lowest isomer listed (kcal/mol)
NC(=O)c1ncccc1CCC[C@@H]1CO[C@H](C=O)OC1,0.0
NC(=O)c1ncccc1CCC[C@@H]1CO[C@@H](C=O)OC1,0.6

## C4H5BrO3 (±0.18 kcal/mol)

isomer,ΔH relative to the lowest isomer listed (kcal/mol)
O=C(O)/C=C/[C@H](O)Br,0.0
O=C(O)/C=C\[C@H](O)Br,1.2